Heats of reaction, computed (isolated molecules, 298.15 K, ±0.6 kcal/mol)

reaction                                                                         reaction enthalpy (kcal/mol)  ΔG (kcal/mol)
C=CCCN=C(CS)OC + chlorine (ClCl) -> C=CCC(Cl)N=C(CS)OC + hydrogen chloride (Cl)  -32.1                         -31.3
C=CCCN=C(CS)OC + hydrogen ([H][H]) -> CCCCN=C(CS)OC                              -29.9                         -21.4
C=CCCN=C(CS)OC + hydrogen chloride (Cl) -> COC(CS)=NCCC(C)Cl                     -19.6                         -8.1
C=CCCN=C(CS)OC + hydrogen chloride (Cl) -> COC(CS)=NCCCCCl                       -14.3                         -3.3
C=CCN=C(CP(C)C)OC + hydrogen chloride (Cl) -> COC(CP(C)C)=NCC(C)Cl               -18.6                         -7.5
C=CCN=C(CP(C)C)OC + hydrogen chloride (Cl) -> COC(CP(C)C)=NCCCCl                 -15.7                         -5.2
C=CCN=C(CP(C)C)OC + hydrogen ([H][H]) -> C=CCNC(CP(C)C)OC                        -12.3                         -4.0
C=CCN=C(CP(C)C)OC + hydrogen ([H][H]) -> CCCN=C(CP(C)C)OC                        -30.8                         -21.9